Computed bonds broken and formed (gas phase, 298.15 K, bond dissociation enthalpies in kcal/mol, ±0.5 kcal/mol)

C[Si](C)(C)C(=N)CS + hydrogen bromide (Br) → SCBr + C[Si](C)(C)C=N; broken C-C in C[Si](C)(C)C(=N)CS 74.9, Br-H in hydrogen bromide (Br) 87.2; formed C-Br in SCBr 62.3, C-H in C[Si](C)(C)C=N 86.7; ΔH 162.1 - 149.0 = 13.1 kcal/mol

N#CCC(=N)CC(N)=O + hydrogen sulfide (S) → NC(=O)CS + N#CCC=N; broken C-C in N#CCC(=N)CC(N)=O 88.8, S-H in hydrogen sulfide (S) 90.9; formed C-S in NC(=O)CS 71.5, C-H in N#CCC=N 97.7; ΔH 179.7 - 169.2 = 10.5 kcal/mol

N#CCCC(=N)C1CO1 + ammonia (N) → N#CN + CCC(=N)C1CO1; broken C-C in N#CCCC(=N)C1CO1 121.7, N-H in ammonia (N) 107.2; formed C-N in N#CN 116.9, C-H in CCC(=N)C1CO1 101.2; ΔH 228.9 - 218.1 = 10.8 kcal/mol